## Calculated tautomers (gas phase, 298.15 K, machine-learned potential, ±1.9 kJ/mol)

| tautomer A | tautomer B | ΔH (A to B) (kJ/mol) | ΔG (A to B) (kJ/mol) |
| --- | --- | --- | --- |
| N=C(O)c1ccc(S)cc1 | NC(=O)c1ccc(S)cc1 | -47 | -49 |
| NC(=O)C1C=CC(=S)C=C1 | NC(=O)c1ccc(S)cc1 | -103 | -104 |
| NC(O)=C1C=CC(=S)C=C1 | NC(=O)c1ccc(S)cc1 | -120 | -122 |
| NC(=O)C1=CCC(=S)C=C1 | NC(=O)c1ccc(S)cc1 | -105 | -106 |
| N=C(O)c1ccc([N+](=O)[O-])cc1 | NC(=O)c1ccc([N+](=O)[O-])cc1 | -48 | -49 |
| NCC1=CCC(=O)C=C1 | NCc1ccc(O)cc1 | -69 | -67 |
| N=C1C=CC(C(=O)OO)C=C1 | Nc1ccc(C(=O)OO)cc1 | -133 | -132 |
| N=C1C=CC(=C(O)OO)C=C1 | Nc1ccc(C(=O)OO)cc1 | -181 | -178 |
| N=C1C=CC(C=O)C=C1 | Nc1ccc(C=O)cc1 | -132 | -129 |
| N=C1C=CC(=CO)C=C1 | Nc1ccc(C=O)cc1 | -113 | -114 |
| Nc1ccc(C=C(O)O)cc1 | Nc1ccc(CC(=O)O)cc1 | -90 | -90 |
| N=C1C=CC(O)=CC1 | Nc1ccc(O)cc1 | -105 | -103 |
| NC1=CCC(=O)C=C1 | Nc1ccc(O)cc1 | -70 | -68 |
| N=C1C=CC(=O)CC1 | Nc1ccc(O)cc1 | -64 | -63 |
| O=C(O)CC1=CCC(=O)C=C1 | O=C(O)Cc1ccc(O)cc1 | -72 | -70 |
| O=C1C=CC(C=C(O)O)=CC1 | O=C(O)Cc1ccc(O)cc1 | -162 | -161 |
| OC(O)=Cc1ccc(O)cc1 | O=C(O)Cc1ccc(O)cc1 | -90 | -90 |
| OC(O)=c1ccc(=C2CC2)cc1 | O=C(O)c1ccc(C2CC2)cc1 | -220 | -215 |
| O=C(O)C1C=CC(=C2CC2)C=C1 | O=C(O)c1ccc(C2CC2)cc1 | -169 | -166 |
| OC(O)=c1ccc(=C2CCC2)cc1 | O=C(O)c1ccc(C2CCC2)cc1 | -175 | -170 |
| O=C(O)C1C=CC(=C2CCC2)C=C1 | O=C(O)c1ccc(C2CCC2)cc1 | -124 | -121 |
| O=C1C=CC(=C(O)O)C=C1 | O=C(O)c1ccc(O)cc1 | -134 | -132 |
| O=C1C=CC(C(=O)O)=CC1 | O=C(O)c1ccc(O)cc1 | -80 | -77 |
| O=C1C=CC(C(=O)O)C=C1 | O=C(O)c1ccc(O)cc1 | -97 | -95 |
| OC(O)=C1C=CC(=S)C=C1 | O=C(O)c1ccc(S)cc1 | -144 | -145 |
| O=C(O)C1C=CC(=S)C=C1 | O=C(O)c1ccc(S)cc1 | -116 | -116 |
| O=C(O)C1=CCC(=S)C=C1 | O=C(O)c1ccc(S)cc1 | -107 | -106 |